Conformers, computed (gas phase, atoms numbered as in the SMILES, hydrogens last, ±0.4 kJ/mol)

CCOc1occc1C(=O)c1ccc2ccncc2c1

conformer	shape	energy above the lowest (kJ/mol)
1	C1-C2-O3-C4 179°; C2-O3-C4-O5 4°; C7-C8-C9-O10 -15°; C8-C9-C11-C12 150°	0.00
2	C1-C2-O3-C4 174°; C2-O3-C4-O5 108°; C7-C8-C9-O10 -18°; C8-C9-C11-C12 151°	2.13
3	C1-C2-O3-C4 179°; C2-O3-C4-O5 -4°; C7-C8-C9-O10 -16°; C8-C9-C11-C12 -38°	3.83
4	C1-C2-O3-C4 66°; C2-O3-C4-O5 39°; C7-C8-C9-O10 -16°; C8-C9-C11-C12 -34°	4.41

O=C(/C=C(\O)c1ccc(C(F)(F)F)cc1)CS

conformer	shape	energy above the lowest (kJ/mol)
1	O1-C2-C3-C4 0°; C3-C4-O5-H19 0°; C3-C4-C6-C7 -161°; C8-C9-C10-F11 -86°; O1-C2-C16-S17 100°; hydrogen bond O5-H···O1 1.64 Å	0.00
2	O1-C2-C3-C4 1°; C3-C4-O5-H19 0°; C3-C4-C6-C7 163°; C8-C9-C10-F11 -15°; O1-C2-C16-S17 102°; hydrogen bond O5-H···O1 1.64 Å	0.28
3	O1-C2-C3-C4 0°; C3-C4-O5-H19 0°; C3-C4-C6-C7 -160°; C8-C9-C10-F11 -135°; O1-C2-C16-S17 -97°; hydrogen bond O5-H···O1 1.63 Å	4.60
4	O1-C2-C3-C4 0°; C3-C4-O5-H19 0°; C3-C4-C6-C7 -20°; C8-C9-C10-F11 -161°; O1-C2-C16-S17 -130°; hydrogen bond O5-H···O1 1.63 Å	7.30
5	O1-C2-C3-C4 1°; C3-C4-O5-H19 0°; C3-C4-C6-C7 -16°; C8-C9-C10-F11 -90°; O1-C2-C16-S17 -128°; hydrogen bond O5-H···O1 1.63 Å	7.31

C=CCNS(=O)(=O)COC

conformer	shape	energy above the lowest (kJ/mol)
1	C1-C2-C3-N4 -120°; C2-C3-N4-S5 -163°; C3-N4-S5-O6 -179°; N4-S5-C8-O9 -56°; S5-C8-O9-C10 -88°	0.00
2	C1-C2-C3-N4 -121°; C2-C3-N4-S5 -150°; C3-N4-S5-O6 173°; N4-S5-C8-O9 58°; S5-C8-O9-C10 87°	2.11
3	C1-C2-C3-N4 9°; C2-C3-N4-S5 -148°; C3-N4-S5-O6 40°; N4-S5-C8-O9 58°; S5-C8-O9-C10 87°	3.72
4	C1-C2-C3-N4 -118°; C2-C3-N4-S5 81°; C3-N4-S5-O6 151°; N4-S5-C8-O9 -61°; S5-C8-O9-C10 -85°	4.54
5	C1-C2-C3-N4 121°; C2-C3-N4-S5 -153°; C3-N4-S5-O6 41°; N4-S5-C8-O9 57°; S5-C8-O9-C10 88°	9.83